Bond strengths (calculated, gas phase, 298.15 K, ±0.02 eV)

CN(CS(C)(=O)=O)C(=O)CBr

bond	radicals formed	bond dissociation enthalpy (eV)
C-N	[CH3] + CS(=O)(=O)C[N]C(=O)CBr	4.050
C-N	C[N]C(=O)CBr + [CH2]S(C)(=O)=O	4.043
C-S	[CH2]N(C)C(=O)CBr + C[S](=O)=O	2.815
C-S	CN(C[S](=O)=O)C(=O)CBr + [CH3]	3.103
C-N	C[N]CS(C)(=O)=O + O=[C]CBr	3.954
C-C	CN([C]=O)CS(C)(=O)=O + [CH2]Br	3.661
C-Br	[CH2]C(=O)N(C)CS(C)(=O)=O + [Br]	2.798
C-H	[CH2]N(CS(C)(=O)=O)C(=O)CBr + [H]	4.104
C-H	CN([CH]S(C)(=O)=O)C(=O)CBr + [H]	4.220
C-H	[CH2]S(=O)(=O)CN(C)C(=O)CBr + [H]	4.527
C-H	CN(CS(C)(=O)=O)C(=O)[CH]Br + [H]	4.109

CC(=O)CC(=O)NCS(C)(=O)=O

bond	radicals formed	bond dissociation enthalpy (eV)
C-C	[CH3] + CS(=O)(=O)CNC(=O)C[C]=O	3.768
C-C	C[C]=O + [CH2]C(=O)NCS(C)(=O)=O	3.482
C-C	[CH2]C(C)=O + CS(=O)(=O)CN[C]=O	3.664
C-N	CC(=O)C[C]=O + CS(=O)(=O)C[NH]	4.341
C-N	CC(=O)CC([NH])=O + [CH2]S(C)(=O)=O	4.385
C-S	[CH2]NC(=O)CC(C)=O + C[S](=O)=O	2.824
C-S	CC(=O)CC(=O)NC[S](=O)=O + [CH3]	3.099
C-H	[CH2]C(=O)CC(=O)NCS(C)(=O)=O + [H]	4.175
C-H	CC(=O)[CH]C(=O)NCS(C)(=O)=O + [H]	3.954
N-H	CC(=O)CC(=O)[N]CS(C)(=O)=O + [H]	4.840
C-H	CC(=O)CC(=O)N[CH]S(C)(=O)=O + [H]	4.131
C-H	[CH2]S(=O)(=O)CNC(=O)CC(C)=O + [H]	4.512

N#Cc1ccc(C(c2ccccc2)[N+](=O)[O-])cc1

bond	radicals formed	bond dissociation enthalpy (eV)
C-C	[C]#N + O=[N+]([O-])C(c1cc[c]cc1)c1ccccc1	5.775
C-C	N#Cc1cc[c]cc1 + O=[N+]([O-])[CH]c1ccccc1	3.851
C-C	N#Cc1ccc([CH][N+](=O)[O-])cc1 + [c]1ccccc1	3.895
C-H	N#Cc1[c]cc(C(c2ccccc2)[N+](=O)[O-])cc1 + [H]	4.975
C-H	N#Cc1c[c]c(C(c2ccccc2)[N+](=O)[O-])cc1 + [H]	4.932
C-H	N#Cc1ccc([C](c2ccccc2)[N+](=O)[O-])cc1 + [H]	3.664
C-H	N#Cc1ccc(C(c2[c]cccc2)[N+](=O)[O-])cc1 + [H]	4.903
C-H	N#Cc1ccc(C(c2c[c]ccc2)[N+](=O)[O-])cc1 + [H]	4.908
C-H	N#Cc1ccc(C(c2cc[c]cc2)[N+](=O)[O-])cc1 + [H]	4.908
C-N	N#Cc1ccc([CH]c2ccccc2)cc1 + O=[N+][O-]	1.752

CC(=O)N=CO

bond	radicals formed	bond dissociation enthalpy (eV)
C-C	[CH3] + O=[C]N=CO	3.927
C-N	C[C]=O + [N]=CO	3.860
C-O	[CH]=NC(C)=O + [OH]	4.935
C-H	[CH2]C(=O)N=CO + [H]	4.193
C-H	CC(=O)N=[C]O + [H]	4.616
O-H	CC(=O)N=C[O] + [H]	4.508

CC(=O)CC(O)COC(C)=O

bond	radicals formed	bond dissociation enthalpy (eV)
C-C	[CH3] + CC(=O)OCC(O)C[C]=O	3.749
C-C	C[C]=O + [CH2]C(O)COC(C)=O	3.753
C-C	[CH2]C(C)=O + CC(=O)OC[CH]O	3.440
C-O	CC(=O)C[CH]COC(C)=O + [OH]	4.240
C-C	CC(=O)C[CH]O + [CH2]OC(C)=O	3.753
C-O	[CH2]C(O)CC(C)=O + CC([O])=O	3.913
C-O	CC(=O)CC(O)C[O] + C[C]=O	4.328
C-C	CC(=O)CC(O)CO[C]=O + [CH3]	4.141
C-H	[CH2]C(=O)CC(O)COC(C)=O + [H]	4.215
C-H	CC(=O)[CH]C(O)COC(C)=O + [H]	4.117
C-H	CC(=O)C[C](O)COC(C)=O + [H]	3.993
O-H	CC(=O)CC([O])COC(C)=O + [H]	4.685
C-H	CC(=O)CC(O)[CH]OC(C)=O + [H]	4.364
C-H	[CH2]C(=O)OCC(O)CC(C)=O + [H]	4.299

CC(CNc1ccc[nH]1)C1CCC(C(F)(F)F)C1

bond	radicals formed	bond dissociation enthalpy (eV)
C-C	[CH3] + FC(F)(F)C1CCC([CH]CNc2ccc[nH]2)C1	3.843
C-C	C[CH]C1CCC(C(F)(F)F)C1 + [CH2]Nc1ccc[nH]1	3.478
C-N	[CH2]C(C)C1CCC(C(F)(F)F)C1 + [NH]c1ccc[nH]1	2.630
C-N	CC(C[NH])C1CCC(C(F)(F)F)C1 + [c]1ccc[nH]1	4.548
C-C	C[CH]CNc1ccc[nH]1 + FC(F)(F)C1C[CH]CC1	3.698
C-C	CC(CNc1ccc[nH]1)C1C[CH]CC1 + F[C](F)F	4.292
C-F	CC(CNc1ccc[nH]1)C1CCC([C](F)F)C1 + [F]	5.559
C-H	[CH2]C(CNc1ccc[nH]1)C1CCC(C(F)(F)F)C1 + [H]	4.373
C-H	C[C](CNc1ccc[nH]1)C1CCC(C(F)(F)F)C1 + [H]	4.168
C-H	CC([CH]Nc1ccc[nH]1)C1CCC(C(F)(F)F)C1 + [H]	3.991
N-H	CC(C[N]c1ccc[nH]1)C1CCC(C(F)(F)F)C1 + [H]	3.271
C-H	CC(CNc1[c]cc[nH]1)C1CCC(C(F)(F)F)C1 + [H]	5.189
C-H	CC(CNc1c[c]c[nH]1)C1CCC(C(F)(F)F)C1 + [H]	5.160
C-H	CC(CNc1cc[c][nH]1)C1CCC(C(F)(F)F)C1 + [H]	5.173
N-H	CC(CNC1=CC=C[N]1)C1CCC(C(F)(F)F)C1 + [H]	3.286
C-H	CC(CNc1ccc[nH]1)[C]1CCC(C(F)(F)F)C1 + [H]	4.140
C-H	CC(CNc1ccc[nH]1)C1[CH]CC(C(F)(F)F)C1 + [H]	4.234
C-H	CC(CNc1ccc[nH]1)C1C[CH]C(C(F)(F)F)C1 + [H]	4.224
C-H	CC(CNc1ccc[nH]1)C1CC[C](C(F)(F)F)C1 + [H]	4.228
C-H	CC(CNc1ccc[nH]1)C1[CH]C(C(F)(F)F)CC1 + [H]	4.263